Proton affinities of CC1CCN(CO)C1 (computed, gas phase, 298.15 K, ±0.5 kcal/mol)

ion formed: atom, proton affinity (kcal/mol)
CC1CC[NH+](CO)C1: N, 228.9